## Reaction energies, calculated (isolated molecules, 298.15 K, ±3 kJ/mol)

reaction: ΔH (kJ/mol) | Gibbs energy of reaction (kJ/mol)
N#CC(N)(CF)CC(N)=O + methane (C) ⇌ CCC(N)(C#N)CF + formamide (NC=O): 36.9 | 26.0
N#CC(N)(CF)CC(N)=O + chlorine (ClCl) ⇌ N#CC(N)(CF)C(Cl)C(N)=O + hydrogen chloride (Cl): -106.7 | -103.2
N#CC(N)(CF)CF + methane (C) ⇌ acetonitrile (CC#N) + NC(CF)CF: -5.6 | -11.3
N#CC(N)(CF)CF + chlorine (ClCl) ⇌ N#CC(N)(CF)C(F)Cl + hydrogen chloride (Cl): -120.7 | -117.0